## Calculated bond dissociation enthalpy by substituent (gas phase, 298.15 K, from a machine-learned potential, ±2 kJ/mol)

substituent    molecule             product                       bond dissociation enthalpy (kJ/mol)
allyl          C=CCC#CCC(C)(C)C     C=CCC#C[CH]C(C)(C)C + [H]     376
hydroxymethyl  CC(C)(C)CC#CCO       CC(C)(C)[CH]C#CCO + [H]       376
2-oxopropyl    CC(=O)CC#CCC(C)(C)C  CC(=O)CC#C[CH]C(C)(C)C + [H]  376
chloromethyl   CC(C)(C)CC#CCCl      CC(C)(C)[CH]C#CCCl + [H]      375
acetyl         CC(=O)C#CCC(C)(C)C   CC(=O)C#C[CH]C(C)(C)C + [H]   370